# Calculated geometry and vibrations (gas phase, Å, at the energy minimum)

## CO[C@H]1CCO[C@H]2SCCC[C@H]2C1, C10H18O2S

31
CO[C@H]1CCO[C@H]2SCCC[C@H]2C1 C10H18O2S
C 1.13 2.11 3.06
O 1.89 1.56 2.00
C 1.10 1.23 0.87
C 2.08 1.20 -0.30
C 1.44 1.06 -1.68
O 0.53 -0.02 -1.79
C -0.71 0.26 -1.16
S -2.10 -0.11 -2.26
C -2.08 -1.92 -2.17
C -2.14 -2.42 -0.74
C -0.93 -1.95 0.06
C -0.80 -0.44 0.19
C 0.42 -0.12 1.08
H 0.37 1.43 3.42
H 0.65 3.04 2.74
H 1.82 2.33 3.87
H 0.36 2.02 0.72
H 2.77 0.37 -0.13
H 2.66 2.12 -0.29
H 0.93 1.99 -1.96
H 2.22 0.88 -2.42
H -0.81 1.34 -1.02
H -2.95 -2.24 -2.75
H -1.18 -2.28 -2.67
H -2.17 -3.51 -0.75
H -3.06 -2.07 -0.27
H -0.02 -2.33 -0.41
H -0.96 -2.38 1.07
H -1.71 -0.04 0.67
H 0.10 -0.20 2.12
H 1.18 -0.89 0.92

Vibrational wavenumbers, cm⁻¹: 62, 83, 105, 132, 150, 174, 239, 253, 276, 291, 338, 353, 380, 400, 420, 461, 487, 536, 580, 618, 693, 785, 827, 854, 870, 894, 916, 922, 952, 970, 994, 1017, 1053, 1064, 1092, 1100, 1123, 1141, 1148, 1156, 1168, 1187, 1207, 1227, 1235, 1273, 1288, 1296, 1299, 1315, 1327, 1342, 1361, 1375, 1378, 1387, 1400, 1406, 1414, 1422, 1473, 1476, 1482, 1486, 1492, 1497, 1507, 1512, 1516, 2964, 2996, 3000, 3019, 3023, 3029, 3032, 3038, 3042, 3050, 3052, 3068, 3079, 3086, 3093, 3106, 3110, 3137
Zero-point energy: 172.4 kcal/mol
Entropy at 298.15 K (vibrations below 60 cm^-1 counted as 60): 463.6 J/(mol K)
Rotational constants (GHz): 1.312, 0.439, 0.379

## CO[C@H]1CCO[C@H]2SCCC[C@@H]2C1, C10H18O2S

31
CO[C@H]1CCO[C@H]2SCCC[C@@H]2C1 C10H18O2S
C 1.24 -2.72 -0.76
O 1.55 -1.79 0.26
C 0.51 -1.63 1.22
C 1.10 -0.79 2.34
C 1.30 0.68 1.99
O 0.04 1.35 1.95
C -0.54 1.48 0.68
S 0.26 2.89 -0.20
C -0.12 2.42 -1.91
C -1.49 1.77 -2.01
C -1.53 0.39 -1.33
C -0.51 0.24 -0.20
C -0.76 -1.04 0.60
H 0.91 -3.67 -0.33
H 2.15 -2.88 -1.33
H 0.46 -2.35 -1.43
H 0.27 -2.62 1.62
H 2.06 -1.22 2.61
H 0.45 -0.84 3.21
H 1.87 1.17 2.78
H 1.84 0.81 1.06
H -1.58 1.75 0.89
H 0.66 1.76 -2.30
H -0.08 3.35 -2.48
H -2.22 2.44 -1.54
H -1.78 1.68 -3.06
H -1.33 -0.39 -2.07
H -2.53 0.20 -0.94
H 0.49 0.16 -0.64
H -1.21 -1.79 -0.05
H -1.48 -0.85 1.40

Vibrational wavenumbers, cm⁻¹: 63, 68, 103, 136, 170, 217, 239, 257, 278, 297, 326, 356, 367, 389, 413, 469, 508, 528, 592, 680, 700, 761, 796, 830, 847, 882, 891, 929, 940, 959, 993, 1023, 1056, 1067, 1088, 1115, 1125, 1133, 1145, 1164, 1172, 1185, 1213, 1221, 1231, 1249, 1264, 1285, 1306, 1316, 1326, 1363, 1370, 1377, 1380, 1384, 1402, 1408, 1416, 1422, 1464, 1477, 1485, 1489, 1491, 1504, 1507, 1519, 1520, 2976, 2994, 3023, 3034, 3042, 3044, 3046, 3050, 3053, 3056, 3057, 3068, 3077, 3091, 3096, 3109, 3110, 3132
Zero-point energy: 172.6 kcal/mol
Entropy at 298.15 K (vibrations below 60 cm^-1 counted as 60): 461.5 J/(mol K)
Rotational constants (GHz): 1.052, 0.571, 0.450

## CO[C@H]1CCO[C@@H]2SCCC[C@H]2C1, C10H18O2S

31
CO[C@H]1CCO[C@@H]2SCCC[C@H]2C1 C10H18O2S
C -2.46 -1.60 -2.54
O -2.76 -0.70 -1.49
C -1.63 0.02 -1.02
C -2.18 1.27 -0.36
C -1.16 2.12 0.37
O -0.74 1.49 1.58
C 0.42 0.71 1.51
S 1.88 1.79 1.74
C 3.10 0.46 1.83
C 3.06 -0.45 0.61
C 1.71 -1.13 0.43
C 0.56 -0.14 0.25
C -0.76 -0.83 -0.10
H -2.00 -1.07 -3.38
H -1.80 -2.40 -2.22
H -3.40 -2.03 -2.86
H -1.02 0.31 -1.89
H -2.67 1.87 -1.13
H -2.95 0.97 0.35
H -1.63 3.06 0.68
H -0.30 2.37 -0.25
H 0.37 0.05 2.38
H 4.07 0.95 1.93
H 2.92 -0.11 2.74
H 3.30 0.14 -0.28
H 3.84 -1.21 0.71
H 1.75 -1.78 -0.45
H 1.50 -1.78 1.28
H 0.84 0.52 -0.58
H -0.54 -1.77 -0.61
H -1.32 -1.08 0.80

Vibrational wavenumbers, cm⁻¹: 58, 78, 101, 116, 165, 192, 234, 261, 280, 309, 311, 341, 364, 396, 424, 452, 485, 517, 570, 588, 695, 772, 828, 831, 843, 891, 902, 926, 964, 987, 999, 1042, 1059, 1066, 1101, 1110, 1122, 1147, 1156, 1168, 1177, 1184, 1202, 1222, 1231, 1256, 1280, 1291, 1303, 1308, 1327, 1356, 1361, 1362, 1385, 1393, 1397, 1399, 1412, 1423, 1472, 1476, 1481, 1484, 1492, 1498, 1503, 1517, 1518, 2952, 2998, 3011, 3018, 3029, 3035, 3037, 3038, 3042, 3045, 3057, 3068, 3080, 3087, 3097, 3104, 3107, 3136
Zero-point energy: 172.3 kcal/mol
Entropy at 298.15 K (vibrations below 60 cm^-1 counted as 60): 465.6 J/(mol K)
Rotational constants (GHz): 1.292, 0.450, 0.356

## CO[C@H]1CCO[C@@H]2SCCC[C@@H]2C1, C10H18O2S

31
CO[C@H]1CCO[C@@H]2SCCC[C@@H]2C1 C10H18O2S
C 1.44 -3.02 -2.00
O 0.74 -1.82 -2.26
C 0.65 -0.97 -1.13
C 1.94 -0.17 -0.96
C 2.14 0.33 0.47
O 0.92 0.66 1.11
C 0.11 1.59 0.41
S -0.49 2.85 1.56
C -1.47 1.75 2.60
C -2.50 0.97 1.80
C -1.86 0.07 0.75
C -1.03 0.84 -0.27
C -0.54 -0.06 -1.41
H 0.94 -3.60 -1.22
H 2.47 -2.83 -1.68
H 1.46 -3.59 -2.92
H 0.46 -1.58 -0.24
H 2.80 -0.80 -1.21
H 1.94 0.65 -1.67
H 2.82 1.19 0.48
H 2.57 -0.45 1.09
H 0.71 2.14 -0.32
H -1.95 2.40 3.33
H -0.80 1.09 3.13
H -3.19 1.67 1.32
H -3.09 0.36 2.49
H -2.64 -0.48 0.22
H -1.23 -0.67 1.24
H -1.68 1.60 -0.72
H -0.27 0.56 -2.28
H -1.37 -0.69 -1.73

Vibrational wavenumbers, cm⁻¹: 65, 91, 117, 125, 158, 192, 222, 255, 285, 293, 312, 332, 356, 392, 437, 464, 490, 554, 586, 660, 693, 796, 808, 840, 861, 889, 912, 924, 943, 960, 1002, 1014, 1046, 1054, 1079, 1100, 1131, 1142, 1146, 1147, 1169, 1187, 1204, 1228, 1237, 1265, 1273, 1285, 1301, 1313, 1328, 1336, 1347, 1364, 1375, 1386, 1402, 1404, 1413, 1417, 1472, 1480, 1485, 1488, 1494, 1498, 1508, 1516, 1517, 2991, 2997, 3011, 3025, 3026, 3028, 3036, 3041, 3048, 3051, 3056, 3072, 3081, 3085, 3086, 3104, 3115, 3137
Zero-point energy: 172.3 kcal/mol
Entropy at 298.15 K (vibrations below 60 cm^-1 counted as 60): 461.4 J/(mol K)
Rotational constants (GHz): 1.439, 0.440, 0.384

## CO[C@H]1CCO[C@H]2c3nc(CCO)oc3O[C@]2(O)[C@]1(N)C(N)=O, C13H19N3O7

42
CO[C@H]1CCO[C@H]2c3nc(CCO)oc3O[C@]2(O)[C@]1(N)C(N)=O C13H19N3O7
C 1.98 -0.67 -4.06
O 2.52 0.18 -3.06
C 1.94 0.01 -1.78
C 2.99 0.46 -0.77
C 2.90 -0.18 0.61
O 1.78 0.19 1.41
C 0.56 -0.13 0.76
C -0.65 -0.07 1.61
N -1.28 -0.71 2.68
C -2.50 -0.28 2.62
C -3.62 -0.57 3.55
C -3.25 -1.69 4.51
O -2.17 -1.36 5.34
O -2.76 0.59 1.56
C -1.56 0.66 0.97
O -1.26 1.27 -0.17
C 0.20 1.05 -0.25
O 0.80 2.21 0.19
C 0.57 0.77 -1.71
N 0.60 2.02 -2.46
C -0.53 -0.18 -2.25
N -1.35 0.37 -3.16
O -0.61 -1.33 -1.84
H 1.95 -1.70 -3.72
H 2.63 -0.58 -4.92
H 0.97 -0.36 -4.35
H 1.73 -1.06 -1.62
H 3.95 0.15 -1.18
H 3.02 1.55 -0.69
H 3.77 0.10 1.21
H 2.90 -1.27 0.50
H 0.66 -1.08 0.24
H -4.50 -0.84 2.97
H -3.86 0.33 4.12
H -3.04 -2.60 3.94
H -4.10 -1.89 5.16
H -1.41 -1.24 4.76
H 1.29 1.98 0.99
H 1.32 1.95 -3.16
H 0.85 2.77 -1.83
H -2.17 -0.14 -3.42
H -1.27 1.36 -3.32

Vibrational wavenumbers, cm⁻¹: 25, 45, 56, 82, 95, 106, 120, 143, 156, 177, 185, 204, 230, 239, 251, 282, 290, 299, 311, 320, 336, 352, 362, 367, 379, 404, 448, 456, 477, 483, 505, 533, 544, 546, 569, 624, 640, 663, 680, 688, 705, 717, 748, 768, 814, 839, 882, 885, 894, 911, 924, 941, 952, 972, 1009, 1031, 1053, 1073, 1077, 1103, 1107, 1120, 1126, 1138, 1163, 1172, 1179, 1187, 1208, 1214, 1226, 1235, 1257, 1268, 1283, 1303, 1336, 1353, 1364, 1376, 1382, 1394, 1405, 1410, 1422, 1427, 1437, 1451, 1476, 1482, 1487, 1492, 1505, 1507, 1512, 1522, 1583, 1610, 1670, 1721, 1752, 3018, 3021, 3025, 3034, 3045, 3059, 3071, 3090, 3091, 3110, 3112, 3123, 3143, 3493, 3567, 3578, 3667, 3719, 3760
Zero-point energy: 214.4 kcal/mol
Entropy at 298.15 K (vibrations below 60 cm^-1 counted as 60): 618.2 J/(mol K)
Rotational constants (GHz): 0.552, 0.163, 0.147

## CO[C@H]1CCO[C@@H]2c3nc(CCO)oc3O[C@]2(O)[C@]1(N)C(N)=O, C13H19N3O7

42
CO[C@H]1CCO[C@@H]2c3nc(CCO)oc3O[C@]2(O)[C@]1(N)C(N)=O C13H19N3O7
C 2.68 1.36 -3.69
O 3.10 0.56 -2.59
C 2.02 0.01 -1.86
C 2.50 -1.26 -1.18
C 1.34 -2.23 -1.02
O 0.16 -1.57 -0.57
C 0.37 -0.92 0.68
C -0.89 -0.58 1.36
N -2.00 -1.16 1.99
C -2.65 -0.14 2.45
C -3.92 -0.13 3.22
C -4.55 -1.52 3.24
O -3.74 -2.48 3.88
O -2.06 1.10 2.19
C -0.96 0.74 1.51
O -0.01 1.52 1.04
C 1.01 0.52 0.54
O 2.08 0.58 1.37
C 1.38 1.08 -0.89
N 2.34 2.14 -0.61
C 0.13 1.70 -1.55
N -0.87 0.84 -1.81
O 0.09 2.88 -1.83
H 2.06 0.77 -4.37
H 2.12 2.23 -3.36
H 3.58 1.67 -4.20
H 1.24 -0.27 -2.58
H 3.26 -1.71 -1.82
H 2.97 -1.04 -0.22
H 1.59 -3.04 -0.34
H 1.07 -2.65 -1.99
H 1.06 -1.51 1.28
H -4.61 0.59 2.78
H -3.71 0.20 4.25
H -5.48 -1.47 3.81
H -4.79 -1.82 2.22
H -2.94 -2.55 3.34
H 2.57 1.38 1.05
H 3.13 2.05 -1.23
H 1.89 3.03 -0.79
H -0.83 -0.12 -1.51
H -1.73 1.22 -2.18

Vibrational wavenumbers, cm⁻¹: 24, 42, 66, 80, 101, 114, 127, 147, 172, 185, 196, 203, 211, 228, 269, 277, 299, 312, 318, 333, 347, 373, 384, 393, 408, 425, 437, 453, 471, 484, 500, 561, 562, 576, 624, 642, 656, 676, 687, 707, 718, 722, 767, 783, 811, 850, 869, 884, 904, 912, 932, 946, 970, 971, 1002, 1023, 1038, 1065, 1076, 1107, 1109, 1126, 1131, 1135, 1162, 1175, 1191, 1198, 1210, 1217, 1228, 1232, 1255, 1274, 1276, 1295, 1307, 1351, 1371, 1387, 1391, 1399, 1405, 1407, 1425, 1430, 1451, 1463, 1478, 1485, 1498, 1504, 1507, 1512, 1514, 1523, 1610, 1636, 1650, 1732, 1756, 3016, 3023, 3023, 3034, 3043, 3045, 3073, 3086, 3090, 3104, 3110, 3127, 3148, 3424, 3478, 3526, 3564, 3698, 3766
Zero-point energy: 214.7 kcal/mol
Entropy at 298.15 K (vibrations below 60 cm^-1 counted as 60): 610.2 J/(mol K)
Rotational constants (GHz): 0.595, 0.160, 0.147